Calculated positions (Å), relaxed molecules. Atoms in the order of the SMILES, hydrogens last

# CC(=O)OCC(=O)N(C)CBr

21
CC(=O)OCC(=O)N(C)CBr
C 3.80 0.02 -0.42
C 2.49 0.22 0.27
O 2.19 -0.19 1.36
O 1.64 0.93 -0.50
C 0.32 1.00 0.00
C -0.38 -0.33 -0.24
O 0.17 -1.25 -0.79
N -1.68 -0.42 0.23
C -2.46 -1.59 -0.14
C -2.40 0.71 0.65
Br -3.22 1.74 -0.85
H 4.15 0.97 -0.84
H 4.52 -0.38 0.28
H 3.65 -0.67 -1.24
H 0.33 1.25 1.06
H -0.18 1.79 -0.56
H -3.00 -1.42 -1.07
H -3.16 -1.81 0.66
H -1.78 -2.43 -0.27
H -1.78 1.44 1.16
H -3.24 0.43 1.26

Double bonds: C2=O3, C6=O7

# C#CCC=C=CCc1ccccc1

25
C#CCC=C=CCc1ccccc1
C 2.25 2.61 3.66
C 1.18 2.54 3.11
C -0.13 2.44 2.47
C -0.80 1.11 2.77
C -1.15 0.27 1.83
C -1.47 -0.57 0.88
C -0.54 -1.63 0.35
C -0.17 -1.36 -1.09
C -0.80 -2.03 -2.13
C -0.48 -1.75 -3.46
C 0.49 -0.80 -3.75
C 1.13 -0.13 -2.72
C 0.80 -0.40 -1.40
H 3.20 2.68 4.13
H -0.77 3.25 2.82
H -0.02 2.55 1.39
H -0.99 0.88 3.81
H -2.45 -0.49 0.41
H -1.02 -2.60 0.43
H 0.36 -1.65 0.97
H -1.55 -2.78 -1.90
H -0.98 -2.29 -4.25
H 0.74 -0.59 -4.78
H 1.88 0.61 -2.94
H 1.30 0.12 -0.59

Double bonds: C4=C5, C5=C6
Triple bond: C1#C2
Aromatic bonds: C8:C9, C8:C13, C9:C10, C10:C11, C11:C12, C12:C13